## Calculated electron affinities of radicals (gas phase, 298.15 K, ±0.5 kcal/mol)

radical,anion,electron affinity (kcal/mol)
[C]#CC=CCl,[C-]#CC=CCl,76.6
[C]#Cc1cn[nH]n1,[C-]#Cc1cn[nH]n1,77.6
C#CC1=N[N]N=C1,C#Cc1cn[n-]n1,83.9
[NH]C(=O)c1cccc2cc[nH]c12,[NH-]C(=O)c1cccc2cc[nH]c12,76.4
NC(=O)c1cccc2c1[N]C=C2,NC(=O)c1cccc2cc[n-]c12,68.3
[NH]C(=O)CC(=O)C1CO1,[NH-]C(=O)CC(=O)C1CO1,76.7
NC(=O)[CH]C(=O)C1CO1,NC(=O)[CH-]C(=O)C1CO1,68.7
NC(=O)CC(=O)[C]1CO1,NC(=O)CC(=O)[C-]1CO1,48.3
C=Cc1ccc([S])c(C#N)c1,C=Cc1ccc([S-])c(C#N)c1,69.6